# Computed reaction enthalpies from bond strengths (isolated molecules, 298.15 K, bond dissociation enthalpies in kcal/mol, from a machine-learned potential, ±0.5 kcal/mol)

CC=CCOC + F -> COCC=CCF + [H][H]
Broken: C-H in CC=CCOC 87.5, F-H in F 136.3
Formed: C-F in COCC=CCF 97.8, H-H in [H][H] 104.1
ΔH = 223.8 - 201.9 = 21.9 kcal/mol

CCC(=O)N=[N+]=[N-] + CCl -> CCCC(=O)N=[N+]=[N-] + Cl
Broken: C-H in CCC(=O)N=[N+]=[N-] 101.9, C-Cl in CCl 83.6
Formed: C-C in CCCC(=O)N=[N+]=[N-] 89.8, H-Cl in Cl 103.0
ΔH = 185.5 - 192.8 = -7.3 kcal/mol

CC(=O)c1cn[nH]n1 + ClCl -> CC(=O)Cl + Clc1cn[nH]n1
Broken: C-C in CC(=O)c1cn[nH]n1 105.3, Cl-Cl in ClCl 57.8
Formed: C-Cl in CC(=O)Cl 84.2, C-Cl in Clc1cn[nH]n1 100.4
ΔH = 163.1 - 184.6 = -21.5 kcal/mol

CC(N)C(=O)O + Br -> CC(Br)C(=O)O + N
Broken: C-N in CC(N)C(=O)O 79.6, Br-H in Br 87.2
Formed: C-Br in CC(Br)C(=O)O 60.7, N-H in N 107.2
ΔH = 166.8 - 167.9 = -1.1 kcal/mol